**Enthalpies of isomers of C15H18N6O3, computed (isolated molecules, 298.15 K, ±0.3 kcal/mol)**

isomer: relative enthalpy (kcal/mol)
Cc1c([C@](C)(O)[C@H](CO)Nc2nncnc2N)ccc2nocc12: 0.0
Cc1c([C@](C)(O)[C@@H](CO)Nc2nncnc2N)ccc2nocc12: 0.4